**Enthalpies of homolysis, calculated (gas phase, 298.15 K, some bonds left out, machine-learned potential, ±0.5 kcal/mol)**

CC#Cn1cccc1

bond  radicals formed                       enthalpy of homolysis (kcal/mol)
C-C   methyl radical, [CH3] + [C]#Cn1cccc1  115.8
C-N   [C]#CC + C1=C[N]C=C1                  108.5
C-H   [CH2]C#Cn1cccc1 + hydrogen atom, [H]  89.5
C-H   CC#Cn1[c]ccc1 + hydrogen atom, [H]    121.0
C-H   CC#Cn1c[c]cc1 + hydrogen atom, [H]    119.5

BrC1CCCCCN1

bond  radicals formed                      enthalpy of homolysis (kcal/mol)
C-Br  bromine atom, [Br] + [CH]1CCCCCN1    67.3
C-H   Br[C]1CCCCCN1 + hydrogen atom, [H]   92.8
C-H   BrC1C[CH]CCCN1 + hydrogen atom, [H]  96.4
C-H   BrC1CC[CH]CCN1 + hydrogen atom, [H]  95.9
C-H   BrC1CCC[CH]CN1 + hydrogen atom, [H]  96.8
C-H   BrC1CCCC[CH]N1 + hydrogen atom, [H]  90.3
N-H   BrC1CCCCC[N]1 + hydrogen atom, [H]   97.2

CC(CF)CCO

bond  radicals formed                        enthalpy of homolysis (kcal/mol)
C-C   methyl radical, [CH3] + OCC[CH]CF      87.6
C-C   C[CH]CCO + [CH2]F                      90.7
C-F   [CH2]C(C)CCO + fluorine atom, [F]      113.6
C-C   C[CH]CF + [CH2]CO                      88.9
C-C   [CH2]C(C)CF + [CH2]O                   86.7
C-O   [CH2]CC(C)CF + hydroxyl radical, [OH]  94.1
C-H   [CH2]C(CF)CCO + hydrogen atom, [H]     101.8
C-H   C[C](CF)CCO + hydrogen atom, [H]       95.3
C-H   CC([CH]F)CCO + hydrogen atom, [H]      99.9
C-H   CC([CH]CO)CF + hydrogen atom, [H]      98.7
C-H   CC(CF)C[CH]O + hydrogen atom, [H]      94.1
O-H   CC(CF)CC[O] + hydrogen atom, [H]       105.3

C#CCC=CC(C)C

bond  radicals formed                         enthalpy of homolysis (kcal/mol)
C-C   [C]#C + [CH2]C=CC(C)C                   110.3
C-C   C#C[CH2] + [CH]=CC(C)C                  89.6
C-C   [CH]=CCC#C + isopropyl radical, C[CH]C  100.3
C-C   C#CCC=C[CH]C + methyl radical, [CH3]    74.8
C-H   [C]#CCC=CC(C)C + hydrogen atom, [H]     133.7
C-H   C#C[CH]C=CC(C)C + hydrogen atom, [H]    78.6
C-H   C#CC[C]=CC(C)C + hydrogen atom, [H]     109.7
C-H   C#CCC=[C]C(C)C + hydrogen atom, [H]     109.1
C-H   C#CCC=C[C](C)C + hydrogen atom, [H]     83.5
C-H   C#CCC=CC([CH2])C + hydrogen atom, [H]   101.9